## Deprotonation enthalpies, calculated (gas phase, 298.15 K, ±0.5 kcal/mol)

### CN(C)C1CNCCO1

| ion formed | atom | deprotonation enthalpy (kcal/mol) |
| --- | --- | --- |
| CN(C)C1C[N-]CCO1 | N | 386.1 |

### CN1CCOC(CO)C1

| ion formed | atom | deprotonation enthalpy (kcal/mol) |
| --- | --- | --- |
| CN1CCOC(C[O-])C1 | O | 373.7 |